Calculated electron affinities of radicals (isolated molecules, 298.15 K, ±3 kJ/mol)

| radical | anion | electron affinity (kJ/mol) |
| --- | --- | --- |
| [O]CCc1cccs1 | [O-]CCc1cccs1 | 206 |
| c1sc2c(c1Cn1cnnn1)SCCC[N]2 | c1sc2c(c1Cn1cnnn1)SCCC[N-]2 | 214 |
| [CH2]S(=O)(=O)c1nc(C=C)cc(C2CC2)n1 | C=Cc1cc(C2CC2)nc(S([CH2-])(=O)=O)n1 | 231 |
| COC(=O)c1ccnnc1[N]c1cnsc1 | COC(=O)c1ccnnc1[N-]c1cnsc1 | 279 |